## Vibrations (calculated, isolated molecules, harmonic)

### C=Cc1cccnc1N(C)C, C9H12N2

Harmonic vibrations (cm^-1): 83, 110, 125, 155, 209, 246, 261, 287, 335, 373, 388, 440, 517, 569, 583, 597, 684, 726, 800, 821, 843, 929, 963, 982, 988, 1035, 1048, 1081, 1090, 1111, 1125, 1178, 1185, 1222, 1232, 1292, 1313, 1314, 1371, 1440, 1448, 1462, 1487, 1491, 1492, 1505, 1508, 1532, 1610, 1633, 1675, 2982, 3008, 3088, 3092, 3148, 3153, 3154, 3163, 3173, 3187, 3214, 3242
Zero-point energy: 122.2 kcal/mol
Entropy at 298.15 K (vibrations below 60 cm^-1 counted as 60): 415.3 J/(mol K)
Rotational constants (GHz): 1.361, 1.192, 0.677

### CC(=O)Nc1csc2c1CNCC2, C9H12N2OS

Harmonic vibrations (cm^-1): 9, 50, 77, 111, 122, 155, 228, 271, 302, 318, 337, 369, 462, 475, 482, 514, 552, 604, 622, 646, 678, 734, 774, 796, 856, 887, 905, 959, 968, 998, 1018, 1053, 1057, 1084, 1120, 1165, 1178, 1196, 1210, 1263, 1276, 1330, 1348, 1370, 1392, 1406, 1429, 1479, 1483, 1492, 1498, 1499, 1501, 1533, 1572, 1629, 1755, 3001, 3024, 3044, 3050, 3058, 3074, 3103, 3144, 3147, 3293, 3510, 3652
Zero-point energy: 128.2 kcal/mol
Entropy at 298.15 K (vibrations below 60 cm^-1 counted as 60): 464.5 J/(mol K)
Rotational constants (GHz): 1.281, 0.460, 0.344

### C/C(=C\c1c(CO)cnnc1C(C)(C)C)C1CCC1, C16H24N2O

Harmonic vibrations (cm^-1): 36, 44, 48, 49, 77, 90, 103, 147, 157, 170, 179, 182, 224, 238, 243, 261, 287, 300, 313, 341, 355, 363, 381, 392, 402, 438, 457, 527, 536, 555, 565, 603, 624, 673, 717, 758, 793, 814, 842, 870, 885, 911, 929, 940, 942, 949, 954, 960, 963, 965, 976, 990, 1038, 1048, 1050, 1050, 1077, 1080, 1089, 1139, 1177, 1195, 1203, 1216, 1231, 1245, 1251, 1255, 1259, 1263, 1270, 1277, 1285, 1304, 1331, 1361, 1384, 1393, 1394, 1401, 1420, 1430, 1431, 1443, 1482, 1482, 1486, 1488, 1490, 1491, 1494, 1505, 1507, 1512, 1517, 1528, 1583, 1595, 1706, 3020, 3025, 3026, 3032, 3036, 3041, 3054, 3059, 3072, 3084, 3103, 3106, 3110, 3118, 3119, 3121, 3129, 3132, 3135, 3138, 3141, 3154, 3174, 3814
Zero-point energy: 234.9 kcal/mol
Entropy at 298.15 K (vibrations below 60 cm^-1 counted as 60): 603.9 J/(mol K)
Rotational constants (GHz): 0.499, 0.298, 0.219

### C=CCOC(=O)CC(=O)OC, C7H10O4

Harmonic vibrations (cm^-1): 24, 36, 38, 78, 100, 130, 153, 187, 280, 297, 343, 370, 410, 468, 570, 624, 657, 718, 815, 855, 870, 947, 954, 975, 996, 1025, 1050, 1070, 1184, 1187, 1195, 1220, 1257, 1307, 1315, 1326, 1341, 1398, 1461, 1465, 1480, 1494, 1497, 1508, 1697, 1797, 1815, 3068, 3080, 3097, 3144, 3146, 3152, 3160, 3181, 3184, 3241
Zero-point energy: 105.0 kcal/mol
Entropy at 298.15 K (vibrations below 60 cm^-1 counted as 60): 461.7 J/(mol K)
Rotational constants (GHz): 1.522, 0.736, 0.592

### COCCOC(=N)CCO, C6H13NO3

Harmonic vibrations (cm^-1): 70, 83, 105, 128, 154, 163, 207, 243, 283, 357, 412, 434, 464, 547, 592, 622, 678, 828, 842, 864, 892, 903, 978, 1011, 1044, 1090, 1103, 1110, 1143, 1182, 1191, 1214, 1240, 1251, 1304, 1329, 1354, 1369, 1402, 1418, 1440, 1462, 1475, 1480, 1493, 1498, 1506, 1513, 1525, 1713, 3010, 3017, 3040, 3054, 3081, 3095, 3102, 3103, 3119, 3146, 3149, 3535, 3685
Zero-point energy: 125.6 kcal/mol
Entropy at 298.15 K (vibrations below 60 cm^-1 counted as 60): 428.9 J/(mol K)
Rotational constants (GHz): 1.703, 1.088, 0.916

### C[C@@H]1C[C@@H]1/C=C/F, C6H9F

Harmonic vibrations (cm^-1): 79, 158, 173, 220, 289, 342, 411, 505, 596, 776, 827, 838, 882, 931, 943, 954, 1063, 1077, 1110, 1119, 1152, 1165, 1205, 1238, 1290, 1337, 1392, 1418, 1436, 1498, 1502, 1514, 1726, 3038, 3108, 3119, 3144, 3147, 3164, 3172, 3224, 3234
Zero-point energy: 85.1 kcal/mol
Entropy at 298.15 K (vibrations below 60 cm^-1 counted as 60): 354.9 J/(mol K)
Rotational constants (GHz): 5.213, 1.458, 1.317